Conformers, computed (gas phase, atoms numbered as in the SMILES, hydrogens last, ±0.004 eV)

CC(=O)N(C)c1cc(OC(F)(F)F)cc2[nH]ccc12:

| conformer | shape | relative energy (eV) |
| --- | --- | --- |
| 1 | C1-C2-N4-C5 -178°; C2-N4-C6-C7 111°; C7-C8-O9-C10 95°; C8-O9-C10-F11 -178° | 0.000 |
| 2 | C1-C2-N4-C5 176°; C2-N4-C6-C7 -97°; C7-C8-O9-C10 95°; C8-O9-C10-F11 -58° | 0.000 |
| 3 | C1-C2-N4-C5 178°; C2-N4-C6-C7 -61°; C7-C8-O9-C10 91°; C8-O9-C10-F11 62° | 0.001 |
| 4 | C1-C2-N4-C5 -178°; C2-N4-C6-C7 108°; C7-C8-O9-C10 -176°; C8-O9-C10-F11 -63° | 0.030 |

CC(=O)N[C@@H]1CO[C@H](OS(C)(=O)=O)C1:

| conformer | shape | relative energy (eV) |
| --- | --- | --- |
| 1 | C1-C2-N4-C5 178°; C2-N4-C5-C6 -77°; O7-C8-O9-S10 81°; C8-O9-S10-C11 -80° | 0.000 |
| 2 | C1-C2-N4-C5 179°; C2-N4-C5-C6 -69°; O7-C8-O9-S10 -177°; C8-O9-S10-C11 -150°; hydrogen bond N4-H···O13 2.10 Å | 0.019 |
| 3 | C1-C2-N4-C5 177°; C2-N4-C5-C6 -78°; O7-C8-O9-S10 151°; C8-O9-S10-C11 -96° | 0.082 |
| 4 | C1-C2-N4-C5 177°; C2-N4-C5-C6 -75°; O7-C8-O9-S10 -54°; C8-O9-S10-C11 82°; hydrogen bond N4-H···O12 1.97 Å | 0.106 |

N=C(CC1CCC1)C(N)=O:

| conformer | shape | relative energy (eV) |
| --- | --- | --- |
| 1 | N1-C2-C3-C4 -102°; C2-C3-C4-C5 172°; N1-C2-C8-N9 3°; C2-C8-N9-H21 -2° | 0.000 |
| 2 | N1-C2-C3-C4 -3°; C2-C3-C4-C5 -174°; N1-C2-C8-N9 -2°; C2-C8-N9-H21 179° | 0.001 |
| 3 | N1-C2-C3-C4 89°; C2-C3-C4-C5 69°; N1-C2-C8-N9 -6°; C2-C8-N9-H21 177° | 0.019 |
| 4 | N1-C2-C3-C4 -3°; C2-C3-C4-C5 -73°; N1-C2-C8-N9 -1°; C2-C8-N9-H21 179° | 0.025 |
| 5 | N1-C2-C3-C4 103°; C2-C3-C4-C5 -169°; N1-C2-C8-N9 -4°; C2-C8-N9-H21 177° | 0.036 |